Calculated geometry and vibrations of CC(=O)C/C=C\C(=O)OCCC(C)=O, C10H14O4 (isolated molecules, Å, at the energy minimum)

Harmonic vibrations (cm^-1): 20, 45, 56, 67, 88, 107, 130, 138, 141, 151, 198, 247, 264, 312, 358, 378, 425, 434, 477, 520, 564, 584, 594, 669, 722, 765, 809, 844, 857, 890, 930, 943, 967, 992, 1009, 1021, 1055, 1070, 1096, 1113, 1193, 1210, 1212, 1255, 1265, 1274, 1321, 1347, 1363, 1398, 1399, 1408, 1440, 1466, 1468, 1471, 1474, 1484, 1488, 1522, 1686, 1766, 1774, 1782, 3043, 3044, 3051, 3064, 3073, 3111, 3116, 3119, 3122, 3131, 3157, 3160, 3166, 3204
Zero-point energy: 599 kJ/mol
Entropy at 298.15 K (vibrations below 60 cm^-1 counted as 60): 525.9 J/(mol K)
Rotational constants (GHz): 0.767, 0.699, 0.439

28
CC(=O)C/C=C\C(=O)OCCC(C)=O C10H14O4
H -2.288 2.028 -1.205
O -0.076 -0.768 1.289
H -3.347 -0.884 0.841
H 0.999 -1.308 -0.692
C 1.086 0.822 -2.723
O -1.668 -0.382 -1.674
C 0.849 -0.451 2.216
C 1.333 0.685 -1.247
C 2.674 -0.602 0.464
H -2.127 -1.978 0.162
C -2.191 1.472 -0.277
H 0.580 1.759 -2.931
H 2.040 0.790 -3.250
O 0.562 -0.170 3.354
H -1.590 -1.437 2.532
C -1.433 -0.697 1.749
H -1.614 0.288 2.175
H 2.484 -1.087 -1.603
C -2.300 -0.973 0.540
C -2.028 0.008 -0.583
H 0.478 -0.012 -3.071
H -3.049 1.652 0.369
O 1.094 1.570 -0.458
H -1.294 1.819 0.238
H 3.749 -0.581 0.333
H 2.959 -0.396 2.525
C 2.239 -0.497 1.725
C 1.878 -0.671 -0.799